Calculated reaction enthalpies from bond strengths (gas phase, 298.15 K, bond dissociation enthalpies in kcal/mol, ±0.5 kcal/mol)

NCc1ccccc1 (aminomethylbenzene) + [H][H] (hydrogen) -> Cc1ccccc1 (toluene) + N (ammonia)
Broken: C-N in NCc1ccccc1 (aminomethylbenzene) 73.0, H-H in [H][H] (hydrogen) 104.1
Formed: C-H in Cc1ccccc1 (toluene) 89.5, N-H in N (ammonia) 107.2
ΔH = 177.1 - 196.7 = -19.6 kcal/mol

C=CC1CCC(C#N)CC1 + Cl (hydrogen chloride) -> C=CC1CCC(C#N)CC1Cl + [H][H] (hydrogen)
Broken: C-H in C=CC1CCC(C#N)CC1 99.8, Cl-H in Cl (hydrogen chloride) 103.0
Formed: C-Cl in C=CC1CCC(C#N)CC1Cl 85.2, H-H in [H][H] (hydrogen) 104.1
ΔH = 202.8 - 189.3 = 13.5 kcal/mol